Distorted molecules: calculated positions (Å) and forces (eV/Å, ±0.009); atoms in the order of the SMILES, hydrogens last

COC/C=C(\C)c1ccc(C)cc1

Energy above the relaxed shape: 10.535 eV

atom,x (Å),y (Å),z (Å),Fx (eV/Å),Fy (eV/Å),Fz (eV/Å)
C1,2.264,-2.591,-2.435,-5.733,7.563,-16.240
O2,2.543,-3.087,-1.435,2.012,-7.912,16.103
C3,1.192,-3.096,-0.381,1.631,2.132,-1.804
C4,0.928,-1.610,-0.097,1.342,-2.498,3.819
C5,-0.353,-1.063,-0.006,2.338,-5.428,-3.632
C6,-1.587,-1.585,-0.738,4.450,-11.816,14.497
C7,-0.427,0.210,0.347,5.444,2.338,0.112
C8,0.707,1.021,0.337,-1.456,6.612,1.273
C9,0.541,2.433,0.707,-2.815,-3.029,2.079
C10,-0.831,2.881,1.413,9.473,1.615,-2.217
C11,-0.723,4.402,1.912,-7.611,-6.284,0.443
C12,-1.752,1.970,1.320,-3.973,0.089,0.962
C13,-1.518,0.616,0.787,-11.154,4.427,4.357
H14,3.014,-2.555,-3.273,0.467,0.108,1.207
H15,1.439,-3.056,-3.178,0.459,-0.123,1.412
H16,1.828,-1.548,-2.380,0.467,-0.050,-0.103
H17,1.319,-3.728,0.498,0.920,0.265,-0.260
H18,0.464,-3.530,-1.009,-0.709,-0.568,-0.892
H19,1.899,-1.325,0.754,-3.161,0.054,-2.893
H20,-1.191,-2.520,-1.117,-0.414,-0.453,-0.438
H21,-2.492,-2.074,0.070,2.502,1.979,-2.452
H22,-1.863,-1.147,-1.423,-5.408,8.630,-11.597
H23,1.561,0.746,-0.152,2.070,-0.803,-0.903
H24,1.314,3.153,0.866,0.732,0.024,-0.608
H25,0.079,4.833,2.269,4.396,1.634,1.100
H26,-1.514,4.321,2.737,1.078,0.775,-0.624
H27,-1.277,4.774,1.125,-0.451,2.230,-1.564
H28,-2.704,2.551,1.719,0.754,-2.669,-0.751
H29,-2.498,-0.032,0.869,2.350,1.158,-0.386

Bond to hydrogen, length, relaxed length, force on H away from its neighbour:
C1–H14 1.125 1.086 -0.584
C1–H15 1.204 1.093 -1.139
C1–H16 1.132 1.093 -0.231
C3–H17 1.090 1.091 -0.256
C3–H18 1.055 1.094 1.254
C4–H19 1.322 1.085 -4.172
C6–H20 1.084 1.085 0.393
C6–H21 1.308 1.092 -3.986
C6–H22 0.859 1.089 15.393
C8–H23 1.022 1.081 2.378
C9–H24 1.068 1.082 0.455
C11–H25 0.978 1.088 4.727
C11–H26 1.146 1.088 -1.248
C11–H27 1.032 1.091 2.239
C12–H28 1.185 1.083 -2.168
C13–H29 1.178 1.080 -2.619

N#CCC(=N)OCF

Energy above the relaxed shape: 0.738 eV

atom,x (Å),y (Å),z (Å),Fx (eV/Å),Fy (eV/Å),Fz (eV/Å)
N1,0.405,3.499,0.852,-0.813,4.280,2.447
C2,0.587,2.539,0.311,1.265,-6.995,-4.088
C3,0.816,1.144,-0.459,-1.086,3.748,2.251
C4,-0.022,0.091,0.130,-1.555,-0.478,-0.561
N5,-0.905,0.148,1.026,0.250,-0.058,0.398
O6,0.126,-1.010,-0.667,0.743,-0.164,0.521
C7,-0.508,-2.189,-0.236,-3.420,1.068,-2.665
F8,0.138,-2.792,0.711,1.390,-0.893,1.848
H9,1.816,0.895,-0.356,2.028,-0.390,0.236
H10,0.625,1.278,-1.492,-0.414,0.179,-0.896
H11,-0.949,1.061,1.473,0.107,-0.130,-0.112
H12,-1.561,-1.869,0.125,1.641,-0.893,-0.544
H13,-0.521,-2.838,-1.165,-0.137,0.727,1.166

Bond to hydrogen, length, relaxed length, force on H away from its neighbour:
C3–H9 1.036 1.089 2.075
C3–H10 1.059 1.089 0.971
N5–H11 1.018 1.015 -0.170
C7–H12 1.158 1.085 -1.908
C7–H13 1.133 1.085 -1.371

OCC[C@@H]1N[C@@H]1O

Energy above the relaxed shape: 3.351 eV

atom,x (Å),y (Å),z (Å),Fx (eV/Å),Fy (eV/Å),Fz (eV/Å)
O1,1.697,0.921,0.225,3.324,-2.047,1.059
C2,1.552,-0.560,-0.118,0.622,2.215,-4.301
C3,0.146,-0.702,-0.760,0.729,-3.991,3.106
C4,-0.888,-0.658,0.341,0.349,2.272,-1.463
N5,-2.138,-0.218,-0.118,-3.791,-2.468,4.620
C6,-1.553,0.661,0.806,5.598,-1.015,-12.278
O7,-1.031,1.786,0.060,4.251,0.374,1.391
H8,2.649,0.917,0.686,-3.265,0.476,-1.508
H9,1.775,-1.048,0.818,-0.125,-0.848,-0.321
H10,2.243,-0.784,-1.116,-0.819,0.354,3.145
H11,-0.053,-0.015,-1.515,0.009,1.351,-1.110
H12,-0.004,-1.797,-1.217,0.699,2.234,0.774
H13,-0.863,-1.400,1.090,-0.190,-1.264,0.362
H14,-2.310,0.189,-0.955,0.173,1.175,-3.108
H15,-1.698,0.827,1.685,-2.765,1.663,9.867
H16,0.112,1.840,0.181,-4.798,-0.481,-0.233

Bond to hydrogen, length, relaxed length, force on H away from its neighbour:
O1–H8 1.058 0.957 -3.598
C2–H9 1.079 1.093 0.079
C2–H10 1.234 1.092 -3.065
C3–H11 1.040 1.091 1.697
C3–H12 1.196 1.092 -2.429
C4–H13 1.055 1.085 1.142
N5–H14 0.946 1.015 3.222
C6–H15 0.906 1.083 10.318
O7–H16 1.151 0.966 -4.813